Relaxed molecules: calculated positions (Å); atoms in the order of the SMILES, hydrogens last

atom x y z
N1 -6.058 -1.501 -2.021
C2 -4.966 -1.217 -1.758
C3 -3.614 -0.866 -1.438
C4 -3.318 0.410 -0.954
C5 -2.007 0.745 -0.653
C6 -0.973 -0.182 -0.823
C7 0.437 0.214 -0.485
C8 1.561 -0.794 -0.715
C9 2.721 -0.235 0.115
C10 2.045 0.248 1.402
B11 2.754 1.365 2.277
O12 4.109 1.457 2.220
O13 2.045 2.202 3.070
C14 0.646 0.630 0.976
O15 -0.168 1.199 1.672
C16 -1.282 -1.450 -1.311
C17 -2.592 -1.796 -1.618
H18 -4.112 1.128 -0.818
H19 -1.783 1.731 -0.273
H20 0.684 1.125 -1.048
H21 1.271 -1.767 -0.314
H22 1.804 -0.921 -1.769
H23 3.500 -0.969 0.301
H24 3.184 0.606 -0.404
H25 1.899 -0.609 2.075
H26 4.442 2.150 2.795
H27 1.095 2.057 2.960
H28 -0.501 -2.179 -1.464
H29 -2.824 -2.780 -1.999

Bonds of each atom but hydrogen, with their lengths:
N1: C2 1.159
C2: N1 1.159, C3 1.433
C3: C2 1.433, C4 1.396, C17 1.393
C4: C3 1.396, C5 1.386, H18 1.079
C5: C4 1.386, C6 1.399, H19 1.080
C6: C5 1.399, C7 1.503, C16 1.393
C7: C6 1.503, C8 1.527, C14 1.533, H20 1.099
C8: C7 1.527, C9 1.532, H21 1.092, H22 1.089
C9: C8 1.532, C10 1.532, H23 1.086, H24 1.091
C10: C9 1.532, B11 1.586, C14 1.511, H25 1.099
B11: C10 1.586, O12 1.359, O13 1.354
O12: B11 1.359, H26 0.960
O13: B11 1.354, H27 0.967
C14: C7 1.533, C10 1.511, O15 1.213
O15: C14 1.213
C16: C6 1.393, C17 1.389, H28 1.079
C17: C3 1.393, C16 1.389, H29 1.080

Double bond: C14=O15
Triple bond: N1#C2
Aromatic bonds: C3:C4, C3:C17, C4:C5, C5:C6, C6:C16, C16:C17

C10 [C@@H]: H25, B11, C14 clockwise seen from C9

SMILES: N#Cc1ccc([C@@H]2CC[C@@H](B(O)O)C2=O)cc1

---

atom x y z
C1 3.389 2.567 0.158
C2 2.287 1.617 0.054
C3 1.379 0.826 -0.034
C4 0.307 -0.114 -0.142
C5 0.508 -1.355 -0.755
C6 -0.534 -2.273 -0.861
C7 -1.788 -1.968 -0.358
C8 -1.999 -0.731 0.257
C9 -3.327 -0.380 0.801
O10 -4.296 -1.104 0.755
C11 -0.962 0.187 0.365
H12 3.759 2.835 -0.830
H13 4.213 2.136 0.725
H14 3.068 3.476 0.662
H15 1.486 -1.593 -1.148
H16 -0.358 -3.225 -1.338
H17 -2.612 -2.663 -0.427
H18 -3.389 0.617 1.271
H19 -1.132 1.143 0.843

Bonds of each atom but hydrogen, with their lengths:
C1: C2 1.459, H12 1.089, H13 1.089, H14 1.088
C2: C1 1.459, C3 1.207
C3: C2 1.207, C4 1.430
C4: C3 1.430, C5 1.399, C11 1.399
C5: C4 1.399, C6 1.393, H15 1.081
C6: C5 1.393, C7 1.385, H16 1.079
C7: C6 1.385, C8 1.397, H17 1.080
C8: C7 1.397, C9 1.477, C11 1.389
C9: C8 1.477, O10 1.210, H18 1.104
O10: C9 1.210
C11: C4 1.399, C8 1.389, H19 1.082

Double bond: C9=O10
Triple bond: C2#C3
Aromatic bonds: C4:C5, C4:C11, C5:C6, C6:C7, C7:C8, C8:C11

SMILES: CC#Cc1cccc(C=O)c1